Isomers (calculated, isolated molecules, 298.15 K)

C12H9NS (±0.03 eV):

isomer: ΔH relative to the lowest isomer listed (eV)
- C#Cc1nc(Cc2ccccc2)cs1: 1.504
- C#Cc1csc(Cc2ccccc2)n1: 1.441
- N#Cc1cscc1Cc1ccccc1: 0.007
- N#CCc1ccc(-c2cccs2)cc1: 0.000

C6H10N2O3 (±0.009 eV):

- CC(=O)NC/N=C\CC(=O)O: 0.093
- CC(=O)NC/N=C/CC(=O)O: 0.000

C7H14OSi (±0.018 eV):

- C#C[SiH2]OCC(C)(C)C: 0.498
- C=CCCO[SiH2]CC=C: 0.484
- C[Si](C)(C)[C@@H]1C=COC1: 0.000

C5H8O2S (±0.008 eV):

- CC(=O)/C=C\[C@@H](O)S: 0.030
- CC(=O)/C=C/[C@@H](O)S: 0.000

C13H16N2O2 (±0.012 eV):

- O=C(Nc1ccccn1)[C@@]12CC[C@H]1CCCO2: 0.535
- O=C(Nc1ccccn1)[C@@]12CC[C@@H]1CCCO2: 0.000

C14H19NO2Si (±0.012 eV):

- C[Si](C)(C)/C=C\[C@@H]1C[C@@H]1c1ccc([N+](=O)[O-])cc1: 0.083
- C[Si](C)(C)/C=C\[C@@H]1C[C@H]1c1ccc([N+](=O)[O-])cc1: 0.015
- C[Si](C)(C)/C=C/[C@@H]1C[C@H]1c1ccc([N+](=O)[O-])cc1: 0.007
- C[Si](C)(C)/C=C/[C@@H]1C[C@@H]1c1ccc([N+](=O)[O-])cc1: 0.000